# Bond strengths, computed (gas phase, 298.15 K, machine-learned potential, ±2 kJ/mol)

## NC(=O)C1CC(CO)C(=O)O1

| bond | radicals formed | bond dissociation enthalpy (kJ/mol) |
| --- | --- | --- |
| C-N | [NH2] + O=[C]C1CC(CO)C(=O)O1 | 431 |
| C-C | N[C]=O + O=C1O[CH]CC1CO | 363 |
| C-C | NC(=O)C1C[CH]C(=O)O1 + [CH2]O | 348 |
| C-O | [CH2]C1CC(C(N)=O)OC1=O + [OH] | 404 |
| N-H | [NH]C(=O)C1CC(CO)C(=O)O1 + [H] | 486 |
| C-H | NC(=O)[C]1CC(CO)C(=O)O1 + [H] | 381 |
| C-H | NC(=O)C1[CH]C(CO)C(=O)O1 + [H] | 417 |
| C-H | NC(=O)C1C[C](CO)C(=O)O1 + [H] | 390 |
| C-H | NC(=O)C1CC([CH]O)C(=O)O1 + [H] | 396 |
| O-H | NC(=O)C1CC(C[O])C(=O)O1 + [H] | 449 |

## COC(=O)C1(N)CC1

| bond | radicals formed | bond dissociation enthalpy (kJ/mol) |
| --- | --- | --- |
| C-O | [CH3] + NC1(C([O])=O)CC1 | 361 |
| C-O | C[O] + NC1([C]=O)CC1 | 415 |
| C-C | CO[C]=O + N[C]1CC1 | 404 |
| C-N | COC(=O)[C]1CC1 + [NH2] | 404 |
| C-H | [CH2]OC(=O)C1(N)CC1 + [H] | 415 |
| N-H | COC(=O)C1([NH])CC1 + [H] | 403 |
| C-H | COC(=O)C1(N)[CH]C1 + [H] | 463 |

## O=C1CC(CO)CCN1F

| bond | radicals formed | bond dissociation enthalpy (kJ/mol) |
| --- | --- | --- |
| C-C | O=C1C[CH]CCN1F + [CH2]O | 361 |
| C-O | [CH2]C1CCN(F)C(=O)C1 + [OH] | 396 |
| F-N | O=C1CC(CO)CC[N]1 + [F] | 301 |
| C-H | O=C1[CH]C(CO)CCN1F + [H] | 398 |
| C-H | O=C1C[C](CO)CCN1F + [H] | 411 |
| C-H | O=C1CC([CH]O)CCN1F + [H] | 398 |
| O-H | [O]CC1CCN(F)C(=O)C1 + [H] | 441 |
| C-H | O=C1CC(CO)[CH]CN1F + [H] | 422 |
| C-H | O=C1CC(CO)C[CH]N1F + [H] | 396 |

## NCCNC(=O)c1cccc(Br)c1

| bond | radicals formed | bond dissociation enthalpy (kJ/mol) |
| --- | --- | --- |
| C-N | [NH2] + [CH2]CNC(=O)c1cccc(Br)c1 | 371 |
| C-C | [CH2]N + [CH2]NC(=O)c1cccc(Br)c1 | 327 |
| C-N | [CH2]CN + [NH]C(=O)c1cccc(Br)c1 | 408 |
| C-N | [NH]CCN + O=[C]c1cccc(Br)c1 | 409 |
| C-C | NCCN[C]=O + Brc1c[c]ccc1 | 423 |
| C-Br | NCCNC(=O)c1c[c]ccc1 + [Br] | 343 |
| N-H | [NH]CCNC(=O)c1cccc(Br)c1 + [H] | 421 |
| C-H | N[CH]CNC(=O)c1cccc(Br)c1 + [H] | 386 |
| C-H | NC[CH]NC(=O)c1cccc(Br)c1 + [H] | 384 |
| N-H | NCC[N]C(=O)c1cccc(Br)c1 + [H] | 449 |
| C-H | NCCNC(=O)c1[c]ccc(Br)c1 + [H] | 468 |
| C-H | NCCNC(=O)c1c[c]cc(Br)c1 + [H] | 472 |
| C-H | NCCNC(=O)c1cc[c]c(Br)c1 + [H] | 478 |
| C-H | NCCNC(=O)c1[c]c(Br)ccc1 + [H] | 470 |